Proton affinities (calculated, isolated molecules, 298.15 K, ±0.5 kcal/mol)

CC(C)C1CN(C=O)CCO1

ion formed: atom | proton affinity (kcal/mol)
- CC(C)C1CN(C=[OH+])CCO1: O | 213.6
- CC(C)C1CN(C=O)CC[OH+]1: O | 193.9

C=CCCC(=O)C=CS

- C=CCCC(=[OH+])C=CS: O | 213.1
- C=CCCC(=O)C=C[SH2+]: S | 178.0

C1CCNCNCC1

- C1CCNC[NH2+]CC1: N | 231.1